Tautomeric equilibria, calculated (isolated molecules, 298.15 K, ±0.5 kcal/mol)

{"tautomer_a": "C=C(O)OOCC1CO1", "tautomer_b": "CC(=O)OOCC1CO1", "delta_h_a_to_b_kcal_per_mol": -25.3, "delta_g_a_to_b_kcal_per_mol": -25.2}
{"tautomer_a": "C=C(O)c1cc(C(F)(F)F)ccn1", "tautomer_b": "CC(=O)c1cc(C(F)(F)F)ccn1", "delta_h_a_to_b_kcal_per_mol": -8.1, "delta_g_a_to_b_kcal_per_mol": -8.9}
{"tautomer_a": "N=C(O)C1C=NC(=Cc2ccccc2)N1", "tautomer_b": "NC(=O)c1c[nH]c(Cc2ccccc2)n1", "delta_h_a_to_b_kcal_per_mol": -37.1, "delta_g_a_to_b_kcal_per_mol": -37.8}
{"tautomer_a": "NC(=O)C1=CNC(=Cc2ccccc2)N1", "tautomer_b": "NC(=O)c1c[nH]c(Cc2ccccc2)n1", "delta_h_a_to_b_kcal_per_mol": -24.8, "delta_g_a_to_b_kcal_per_mol": -24.6}
{"tautomer_a": "N=C(O)c1cnc(Cc2ccccc2)[nH]1", "tautomer_b": "NC(=O)c1c[nH]c(Cc2ccccc2)n1", "delta_h_a_to_b_kcal_per_mol": -14.5, "delta_g_a_to_b_kcal_per_mol": -14.7}
{"tautomer_a": "N=C(O)c1c[nH]c(Cc2ccccc2)n1", "tautomer_b": "NC(=O)c1c[nH]c(Cc2ccccc2)n1", "delta_h_a_to_b_kcal_per_mol": -12.7, "delta_g_a_to_b_kcal_per_mol": -13.3}
{"tautomer_a": "CP(C)C=CC(=N)O", "tautomer_b": "CP(C)C=CC(N)=O", "delta_h_a_to_b_kcal_per_mol": -10.7, "delta_g_a_to_b_kcal_per_mol": -11.5}
{"tautomer_a": "CC(O)=COC(=O)CC#N", "tautomer_b": "CC(=O)COC(=O)CC#N", "delta_h_a_to_b_kcal_per_mol": -8.7, "delta_g_a_to_b_kcal_per_mol": -8.9}
{"tautomer_a": "C=C(O)COC(O)=CC#N", "tautomer_b": "CC(=O)COC(=O)CC#N", "delta_h_a_to_b_kcal_per_mol": -29.4, "delta_g_a_to_b_kcal_per_mol": -30.2}
{"tautomer_a": "CC(=O)COC(O)=CC#N", "tautomer_b": "CC(=O)COC(=O)CC#N", "delta_h_a_to_b_kcal_per_mol": -17.6, "delta_g_a_to_b_kcal_per_mol": -18.4}
{"tautomer_a": "C=C(O)COC(=O)CC#N", "tautomer_b": "CC(=O)COC(=O)CC#N", "delta_h_a_to_b_kcal_per_mol": -10.9, "delta_g_a_to_b_kcal_per_mol": -11.9}
{"tautomer_a": "CC(O)=CCC(O)C(N)O", "tautomer_b": "CC(=O)CCC(O)C(N)O", "delta_h_a_to_b_kcal_per_mol": -11.3, "delta_g_a_to_b_kcal_per_mol": -11.2}
{"tautomer_a": "C=C(O)CCC(O)C(N)O", "tautomer_b": "CC(=O)CCC(O)C(N)O", "delta_h_a_to_b_kcal_per_mol": -12.9, "delta_g_a_to_b_kcal_per_mol": -14.4}
{"tautomer_a": "CN(CC1CC1)C(O)=CCF", "tautomer_b": "CN(CC1CC1)C(=O)CCF", "delta_h_a_to_b_kcal_per_mol": -23.6, "delta_g_a_to_b_kcal_per_mol": -24.2}
{"tautomer_a": "C=C(O)CC1CCC1c1ccc(OC)cc1", "tautomer_b": "COc1ccc(C2CCC2CC(C)=O)cc1", "delta_h_a_to_b_kcal_per_mol": -11.8, "delta_g_a_to_b_kcal_per_mol": -12.4}
{"tautomer_a": "COc1ccc(C2CCC2C=C(C)O)cc1", "tautomer_b": "COc1ccc(C2CCC2CC(C)=O)cc1", "delta_h_a_to_b_kcal_per_mol": -9.4, "delta_g_a_to_b_kcal_per_mol": -9.9}
{"tautomer_a": "CCN(C)C(O)C=O", "tautomer_b": "CCN(C)C(=O)CO", "delta_h_a_to_b_kcal_per_mol": -18.7, "delta_g_a_to_b_kcal_per_mol": -19.2}
{"tautomer_a": "CCN(C)C(O)=CO", "tautomer_b": "CCN(C)C(=O)CO", "delta_h_a_to_b_kcal_per_mol": -25.9, "delta_g_a_to_b_kcal_per_mol": -26.3}
{"tautomer_a": "O=C(Cc1ccccc1)C(O)=CCO", "tautomer_b": "O=C(CCO)C(=O)Cc1ccccc1", "delta_h_a_to_b_kcal_per_mol": -4.4, "delta_g_a_to_b_kcal_per_mol": -4.8}
{"tautomer_a": "O=C(CCO)C(O)=Cc1ccccc1", "tautomer_b": "O=C(CCO)C(=O)Cc1ccccc1", "delta_h_a_to_b_kcal_per_mol": 1.9, "delta_g_a_to_b_kcal_per_mol": 1.1}
{"tautomer_a": "OCC=C(O)C(O)=Cc1ccccc1", "tautomer_b": "O=C(CCO)C(=O)Cc1ccccc1", "delta_h_a_to_b_kcal_per_mol": -12.4, "delta_g_a_to_b_kcal_per_mol": -13.0}
{"tautomer_a": "NCCN=C(O)c1cccc(Cl)c1", "tautomer_b": "NCCNC(=O)c1cccc(Cl)c1", "delta_h_a_to_b_kcal_per_mol": -10.7, "delta_g_a_to_b_kcal_per_mol": -11.6}
{"tautomer_a": "C=C(O)CCC(N)O", "tautomer_b": "CC(=O)CCC(N)O", "delta_h_a_to_b_kcal_per_mol": -10.9, "delta_g_a_to_b_kcal_per_mol": -11.6}
{"tautomer_a": "CC(O)=CCC(N)O", "tautomer_b": "CC(=O)CCC(N)O", "delta_h_a_to_b_kcal_per_mol": -6.7, "delta_g_a_to_b_kcal_per_mol": -7.4}